Computed positions (Å) and forces (eV/Å, ±0.009), distorted molecules. Atoms in the order of the SMILES, hydrogens last

**C[S@@](=O)[C@@H](Cc1ccc([N+](=O)[O-])cc1)N=O**

Energy above the relaxed shape: 8.825 eV

| atom | x (Å) | y (Å) | z (Å) | Fx (eV/Å) | Fy (eV/Å) | Fz (eV/Å) |
| --- | --- | --- | --- | --- | --- | --- |
| C1 | 2.705 | 2.777 | 0.322 | 6.200 | -4.088 | -2.954 |
| S2 | 2.008 | 1.090 | -0.238 | -6.121 | 6.686 | 2.288 |
| O3 | 2.962 | 0.165 | -0.555 | 5.752 | -4.614 | -1.378 |
| C4 | 1.325 | 0.668 | 1.477 | -8.754 | -1.581 | -7.412 |
| C5 | 0.692 | -0.737 | 1.188 | 11.587 | 2.556 | -0.918 |
| C6 | -0.311 | -0.814 | 0.405 | -7.679 | -2.267 | -8.570 |
| C7 | -1.674 | -0.722 | 0.799 | -3.085 | 2.044 | -1.251 |
| C8 | -2.788 | -0.687 | -0.248 | 2.689 | 0.245 | 4.615 |
| C9 | -2.576 | -0.964 | -1.569 | 3.880 | 0.393 | 4.357 |
| N10 | -3.596 | -0.975 | -2.407 | -2.354 | -1.916 | -8.749 |
| O11 | -3.375 | -1.321 | -3.685 | 0.300 | 1.034 | 3.709 |
| O12 | -4.724 | -0.759 | -2.078 | -1.349 | 0.690 | 1.505 |
| C13 | -1.270 | -1.212 | -1.870 | 6.342 | -1.138 | -1.716 |
| C14 | 0.004 | -1.211 | -0.964 | -11.693 | 2.582 | 1.255 |
| N15 | 2.188 | 0.642 | 2.382 | -4.387 | 17.819 | 2.345 |
| O16 | 2.804 | -0.170 | 2.673 | 11.111 | -16.157 | 4.723 |
| H17 | 3.675 | 2.377 | 0.953 | -2.188 | 1.314 | -1.476 |
| H18 | 3.130 | 3.245 | -0.680 | -1.235 | -0.526 | 2.352 |
| H19 | 2.096 | 3.267 | 0.954 | -2.269 | 1.891 | 1.629 |
| H20 | 0.376 | 1.270 | 1.672 | 1.792 | 0.239 | -0.119 |
| H21 | 0.511 | -1.104 | 1.995 | -2.551 | -3.508 | 10.238 |
| H22 | 1.555 | -1.439 | 0.998 | -0.542 | 0.844 | -0.893 |
| H23 | -2.084 | -0.341 | 1.879 | 1.543 | -1.193 | -2.649 |
| H24 | -3.704 | -0.359 | 0.174 | -0.895 | -0.143 | -0.118 |
| H25 | -0.991 | -1.410 | -2.936 | -0.631 | 0.011 | 1.007 |
| H26 | 0.891 | -1.481 | -1.263 | 4.536 | -1.216 | -1.816 |

**OB(O)/C=C/c1ccncc1**

Energy above the relaxed shape: 0.703 eV

| atom | x (Å) | y (Å) | z (Å) | Fx (eV/Å) | Fy (eV/Å) | Fz (eV/Å) |
| --- | --- | --- | --- | --- | --- | --- |
| O1 | 0.582 | -1.656 | -3.171 | -0.312 | 0.878 | 1.033 |
| B2 | 0.570 | -2.288 | -1.959 | -0.046 | 2.189 | 0.055 |
| O3 | 0.812 | -3.589 | -1.953 | 0.113 | -3.258 | 2.599 |
| C4 | 0.338 | -1.393 | -0.689 | 0.313 | -4.861 | 1.176 |
| C5 | 0.082 | -0.133 | -0.743 | -0.529 | 3.034 | 0.790 |
| C6 | -0.169 | 0.747 | 0.413 | -0.506 | 1.746 | -1.294 |
| C7 | -0.431 | 2.139 | 0.175 | 0.515 | -0.832 | -0.573 |
| C8 | -0.637 | 3.005 | 1.226 | -0.490 | -0.799 | 0.706 |
| N9 | -0.688 | 2.600 | 2.513 | 0.808 | -1.406 | 0.456 |
| C10 | -0.407 | 1.276 | 2.783 | -0.705 | 1.937 | -4.923 |
| C11 | -0.200 | 0.332 | 1.709 | -0.157 | 2.497 | 2.579 |
| H12 | 0.750 | -2.260 | -3.863 | 0.251 | -0.886 | -1.150 |
| H13 | 0.776 | -4.056 | -1.041 | 0.106 | 1.471 | -2.522 |
| H14 | 0.305 | -1.967 | 0.306 | 0.135 | 1.114 | -1.282 |
| H15 | 0.074 | 0.361 | -1.689 | 0.002 | 0.254 | -0.583 |
| H16 | -0.441 | 2.543 | -0.847 | 0.051 | -0.367 | 0.466 |
| H17 | -0.866 | 4.043 | 1.050 | 0.076 | 0.154 | -0.005 |
| H18 | -0.464 | 1.023 | 3.773 | 0.029 | -0.820 | 2.199 |
| H19 | -0.010 | -0.635 | 2.012 | 0.346 | -2.048 | 0.272 |

**O=C(CCl)Cc1ccc(C(F)(F)F)cc1**

Energy above the relaxed shape: 0.417 eV

| atom | x (Å) | y (Å) | z (Å) | Fx (eV/Å) | Fy (eV/Å) | Fz (eV/Å) |
| --- | --- | --- | --- | --- | --- | --- |
| O1 | -2.125 | -3.147 | 0.069 | 1.615 | 0.936 | 0.626 |
| C2 | -1.118 | -2.583 | 0.505 | -1.643 | -0.807 | 0.233 |
| C3 | -1.080 | -2.148 | 1.980 | -0.629 | -1.432 | -0.089 |
| Cl4 | 0.404 | -2.613 | 2.822 | 0.376 | -0.039 | -0.018 |
| C5 | 0.066 | -2.245 | -0.347 | 1.059 | -0.417 | 0.517 |
| C6 | 0.283 | -0.768 | -0.453 | -1.802 | 0.232 | -0.837 |
| C7 | -0.623 | -0.055 | -1.255 | 1.006 | 2.146 | 0.794 |
| C8 | -0.521 | 1.373 | -1.330 | -1.518 | -2.706 | -1.535 |
| C9 | 0.471 | 1.993 | -0.664 | 2.324 | 2.167 | 1.804 |
| C10 | 0.593 | 3.519 | -0.697 | 0.725 | -1.031 | -2.126 |
| F11 | 1.880 | 3.937 | -0.522 | -1.172 | -0.231 | 0.099 |
| F12 | -0.181 | 4.087 | 0.179 | -0.317 | 0.699 | 0.941 |
| F13 | 0.200 | 3.971 | -1.925 | 0.328 | -0.006 | 0.677 |
| C14 | 1.387 | 1.332 | 0.174 | -1.146 | -2.203 | -0.542 |
| C15 | 1.226 | -0.091 | 0.271 | 1.416 | 1.881 | 0.458 |
| H16 | -1.897 | -2.619 | 2.544 | 0.194 | 0.204 | -0.507 |
| H17 | -1.163 | -1.098 | 2.038 | -0.058 | 1.215 | 0.053 |
| H18 | 0.973 | -2.684 | 0.111 | -0.488 | -0.022 | -0.246 |
| H19 | -0.103 | -2.683 | -1.313 | 0.005 | -0.194 | -0.409 |
| H20 | -1.419 | -0.536 | -1.763 | -0.471 | -0.504 | -0.465 |
| H21 | -1.192 | 1.880 | -2.032 | 0.318 | 0.057 | 0.576 |
| H22 | 2.182 | 1.831 | 0.711 | -0.190 | 0.072 | -0.102 |
| H23 | 1.904 | -0.651 | 0.897 | 0.068 | -0.013 | 0.098 |

**CC(=O)Nc1ccc(C(=O)N=[N+]=[N-])cc1**

Energy above the relaxed shape: 0.299 eV

| atom | x (Å) | y (Å) | z (Å) | Fx (eV/Å) | Fy (eV/Å) | Fz (eV/Å) |
| --- | --- | --- | --- | --- | --- | --- |
| C1 | -1.250 | 0.476 | -4.325 | -0.009 | -0.036 | -0.038 |
| C2 | -1.199 | -0.098 | -2.931 | -0.011 | -0.033 | 0.055 |
| O3 | -1.825 | -1.086 | -2.607 | 0.015 | 0.028 | -0.014 |
| N4 | -0.360 | 0.587 | -2.083 | 0.036 | 0.069 | -0.033 |
| C5 | -0.048 | 0.314 | -0.746 | 0.086 | -0.022 | 0.301 |
| C6 | 0.875 | 1.165 | -0.126 | 0.948 | 0.441 | 1.511 |
| C7 | 1.287 | 1.024 | 1.233 | -4.700 | -4.241 | -3.330 |
| C8 | 0.666 | -0.079 | 1.922 | 1.053 | 1.299 | -0.036 |
| C9 | 1.073 | -0.241 | 3.331 | -0.122 | -0.139 | 0.013 |
| O10 | 1.850 | 0.483 | 3.908 | 0.029 | 0.013 | 0.022 |
| N11 | 0.442 | -1.357 | 3.957 | -0.001 | -0.022 | 0.044 |
| N12 | 0.789 | -1.474 | 5.150 | 0.003 | -0.019 | 0.055 |
| N13 | 1.044 | -1.655 | 6.230 | -0.003 | 0.009 | -0.038 |
| C14 | -0.247 | -0.927 | 1.301 | 0.150 | 0.249 | -0.114 |
| C15 | -0.612 | -0.741 | -0.026 | 0.013 | 0.012 | -0.013 |
| H16 | -1.188 | 1.562 | -4.328 | 0.005 | 0.023 | 0.000 |
| H17 | -0.415 | 0.082 | -4.904 | -0.013 | 0.006 | 0.011 |
| H18 | -2.176 | 0.160 | -4.795 | 0.020 | 0.006 | 0.013 |
| H19 | 0.098 | 1.392 | -2.474 | -0.004 | -0.019 | 0.013 |
| H20 | 1.314 | 1.980 | -0.688 | -0.057 | 0.011 | -0.157 |
| H21 | 1.940 | 1.624 | 1.680 | 2.542 | 2.346 | 1.722 |
| H22 | -0.683 | -1.741 | 1.861 | 0.034 | 0.032 | 0.023 |
| H23 | -1.319 | -1.396 | -0.503 | -0.014 | -0.013 | -0.010 |

**N#CCc1cccc2ccccc12**

Energy above the relaxed shape: 1.402 eV

| atom | x (Å) | y (Å) | z (Å) | Fx (eV/Å) | Fy (eV/Å) | Fz (eV/Å) |
| --- | --- | --- | --- | --- | --- | --- |
| N1 | 3.882 | 1.802 | -1.948 | -1.963 | -1.712 | 0.902 |
| C2 | 3.065 | 1.021 | -1.602 | 1.802 | 0.754 | -0.759 |
| C3 | 2.076 | -0.055 | -1.289 | 0.751 | 1.048 | 0.626 |
| C4 | 0.951 | 0.496 | -0.478 | -0.511 | 3.130 | 2.038 |
| C5 | 0.980 | 1.860 | -0.002 | -1.043 | -1.788 | -1.507 |
| C6 | -0.145 | 2.384 | 0.732 | 0.511 | -0.924 | 0.086 |
| C7 | -1.170 | 1.580 | 1.146 | 2.098 | -2.818 | -1.843 |
| C8 | -1.089 | 0.107 | 0.721 | -6.133 | 4.131 | 5.402 |
| C9 | -2.178 | -0.767 | 1.223 | 0.822 | 4.615 | -0.113 |
| C10 | -2.170 | -1.995 | 0.752 | -3.002 | -3.028 | 2.029 |
| C11 | -1.124 | -2.514 | 0.023 | 0.633 | -1.733 | -1.669 |
| C12 | -0.124 | -1.695 | -0.409 | 0.271 | -2.003 | -0.759 |
| C13 | -0.134 | -0.369 | -0.024 | 4.872 | 0.432 | -3.162 |
| H14 | 1.704 | -0.365 | -2.240 | -0.157 | -0.692 | -0.652 |
| H15 | 2.546 | -0.885 | -0.728 | 0.027 | 0.357 | -0.594 |
| H16 | 1.717 | 2.589 | -0.380 | -0.221 | -0.734 | 0.403 |
| H17 | -0.114 | 3.408 | 1.029 | -0.027 | 0.561 | 0.064 |
| H18 | -1.937 | 1.955 | 1.766 | -0.880 | 0.048 | 0.449 |
| H19 | -3.017 | -0.308 | 1.842 | 1.359 | -0.828 | -0.920 |
| H20 | -3.034 | -2.603 | 1.156 | 1.230 | 0.108 | -0.977 |
| H21 | -1.140 | -3.567 | -0.318 | -0.035 | 0.768 | 0.372 |
| H22 | 0.642 | -2.101 | -1.090 | -0.402 | 0.303 | 0.586 |

**CO/C(Cc1ccccc1)=N/CO**

Energy above the relaxed shape: 1.681 eV

| atom | x (Å) | y (Å) | z (Å) | Fx (eV/Å) | Fy (eV/Å) | Fz (eV/Å) |
| --- | --- | --- | --- | --- | --- | --- |
| C1 | -2.261 | -0.342 | -2.683 | -0.147 | 0.065 | -0.099 |
| O2 | -1.285 | -1.033 | -1.906 | 0.735 | 0.940 | 0.182 |
| C3 | -0.241 | -0.287 | -1.489 | -0.484 | 5.374 | -1.766 |
| C4 | 0.702 | -1.108 | -0.648 | 0.027 | 0.443 | -0.159 |
| C5 | 0.524 | -0.818 | 0.824 | -0.004 | 0.050 | 0.070 |
| C6 | -0.701 | -1.069 | 1.443 | -0.002 | 0.004 | 0.005 |
| C7 | -0.878 | -0.795 | 2.793 | 0.006 | -0.010 | -0.002 |
| C8 | 0.169 | -0.268 | 3.544 | 0.006 | -0.002 | -0.021 |
| C9 | 1.392 | -0.016 | 2.934 | -0.006 | 0.003 | 0.015 |
| C10 | 1.565 | -0.287 | 1.581 | 0.014 | -0.009 | -0.034 |
| N11 | -0.149 | 1.188 | -1.843 | -4.263 | -10.842 | 0.555 |
| C12 | 0.936 | 1.734 | -1.296 | 2.454 | 2.800 | 1.036 |
| O13 | 1.215 | 2.771 | -2.203 | 1.381 | 1.302 | -0.049 |
| H14 | -3.014 | -1.083 | -2.925 | -0.015 | 0.001 | -0.006 |
| H15 | -1.811 | 0.062 | -3.587 | 0.054 | -0.007 | 0.021 |
| H16 | -2.691 | 0.477 | -2.111 | 0.033 | -0.002 | 0.036 |
| H17 | 1.727 | -0.893 | -0.944 | 0.044 | 0.011 | 0.007 |
| H18 | 0.505 | -2.159 | -0.854 | -0.059 | 0.048 | -0.064 |
| H19 | -1.516 | -1.479 | 0.861 | -0.015 | -0.004 | -0.004 |
| H20 | -1.831 | -0.995 | 3.262 | -0.004 | -0.001 | -0.006 |
| H21 | 0.031 | -0.055 | 4.594 | -0.001 | 0.000 | 0.005 |
| H22 | 2.210 | 0.394 | 3.509 | 0.000 | 0.001 | -0.003 |
| H23 | 2.519 | -0.086 | 1.109 | -0.003 | 0.007 | 0.000 |
| H24 | 0.664 | 2.135 | -0.314 | 0.309 | 0.178 | 0.312 |
| H25 | 1.867 | 1.172 | -1.192 | -0.081 | -0.261 | -0.084 |
| H26 | 0.367 | 3.086 | -2.522 | 0.019 | -0.088 | 0.052 |